**Conformers, computed (gas phase, atoms numbered as in the SMILES, hydrogens last, machine-learned potential, ±0.004 eV)**

COC[C@H]1C(=O)OC[C@H]1C(F)F:

conformer	shape	relative energy (eV)
1	C1-O2-C3-C4 171°; O2-C3-C4-C5 -62°; C8-C9-C10-F11 -61°	0.000
2	C1-O2-C3-C4 -176°; O2-C3-C4-C5 -179°; C8-C9-C10-F11 -64°	0.029
3	C1-O2-C3-C4 179°; O2-C3-C4-C5 -58°; C8-C9-C10-F11 -59°	0.067
4	C1-O2-C3-C4 175°; O2-C3-C4-C5 173°; C8-C9-C10-F11 51°	0.075
5	C1-O2-C3-C4 -176°; O2-C3-C4-C5 175°; C8-C9-C10-F11 -51°	0.127

COC[C@H]1C(=O)OC[C@@H]1C(F)F:

conformer	shape	relative energy (eV)
1	C1-O2-C3-C4 -177°; O2-C3-C4-C5 -177°; C8-C9-C10-F11 -59°	0.000
2	C1-O2-C3-C4 175°; O2-C3-C4-C5 -64°; C8-C9-C10-F11 65°	0.019
3	C1-O2-C3-C4 173°; O2-C3-C4-C5 -66°; C8-C9-C10-F11 60°	0.041
4	C1-O2-C3-C4 -78°; O2-C3-C4-C5 -178°; C8-C9-C10-F11 -63°	0.055
5	C1-O2-C3-C4 -179°; O2-C3-C4-C5 -178°; C8-C9-C10-F11 -177°	0.102

CO[C@]1(C=O)S[C@H](S(=O)(=O)N[Si](C)(C)CCCO)[C@H](Cl)NC[C@@H]1C:

conformer	shape	relative energy (eV)
1	C1-O2-C3-C4 173°; O2-C3-C4-O5 155°; S6-C7-S8-O9 -49°; C7-S8-N11-Si12 -130°; S8-N11-Si12-C13 -51°; hydrogen bond N11-H···O18 2.16 Å; hydrogen bond O18-H···O5 2.06 Å	0.000
2	C1-O2-C3-C4 172°; O2-C3-C4-O5 156°; S6-C7-S8-O9 -41°; C7-S8-N11-Si12 -123°; S8-N11-Si12-C13 68°	0.213
3	C1-O2-C3-C4 70°; O2-C3-C4-O5 149°; S6-C7-S8-O9 76°; C7-S8-N11-Si12 139°; S8-N11-Si12-C13 64°	0.225
4	C1-O2-C3-C4 54°; O2-C3-C4-O5 -85°; S6-C7-S8-O9 -173°; C7-S8-N11-Si12 -130°; S8-N11-Si12-C13 -50°	0.349
5	C1-O2-C3-C4 59°; O2-C3-C4-O5 -85°; S6-C7-S8-O9 -42°; C7-S8-N11-Si12 -119°; S8-N11-Si12-C13 -67°	0.365